Calculated effects of one substituent (isolated molecules, 298.15 K, ±0.6 kcal/mol)

Addition of methanol to the carbonyl group with CO:

substituent: molecule | product | reaction enthalpy (kcal/mol)
methylsulfonyl: CS(=O)(=O)CC(=O)c1ccccc1 | COC(O)(CS(C)(=O)=O)c1ccccc1 | -12.1
methoxycarbonyl: COC(=O)CC(=O)c1ccccc1 | COC(=O)CC(O)(OC)c1ccccc1 | -11.9
fluoro: O=C(CF)c1ccccc1 | COC(O)(CF)c1ccccc1 | -11.7
phenoxy: O=C(COc1ccccc1)c1ccccc1 | COC(O)(COc1ccccc1)c1ccccc1 | -10.3
aminomethyl: NCCC(=O)c1ccccc1 | COC(O)(CCN)c1ccccc1 | -10.3
trifluoromethoxy: O=C(COC(F)(F)F)c1ccccc1 | COC(O)(COC(F)(F)F)c1ccccc1 | -9.9
2-thienyl: O=C(Cc1cccs1)c1ccccc1 | COC(O)(Cc1cccs1)c1ccccc1 | -9.5
4-aminophenyl: Nc1ccc(CC(=O)c2ccccc2)cc1 | COC(O)(Cc1ccc(N)cc1)c1ccccc1 | -9.5
amino: NCC(=O)c1ccccc1 | COC(O)(CN)c1ccccc1 | -8.5
propargyl: C#CCCC(=O)c1ccccc1 | C#CCCC(O)(OC)c1ccccc1 | -8.2
ethyl: CCCC(=O)c1ccccc1 | CCCC(O)(OC)c1ccccc1 | -6.7
tert-butyl: CC(C)(C)CC(=O)c1ccccc1 | COC(O)(CC(C)(C)C)c1ccccc1 | -5.3

Bond dissociation enthalpy:

substituent: molecule | product | bond dissociation enthalpy (kcal/mol)
formyl: Nc1ccc(CSCC=O)cc1 | Nc1ccc(CS[CH]C=O)cc1 + [H] | 84.5
4-chlorophenyl: Nc1ccc(CSCc2ccc(Cl)cc2)cc1 | Nc1ccc(CS[CH]c2ccc(Cl)cc2)cc1 + [H] | 85.3
4-methoxyphenyl: COc1ccc(CSCc2ccc(N)cc2)cc1 | COc1ccc([CH]SCc2ccc(N)cc2)cc1 + [H] | 85.9
carboxy: Nc1ccc(CSCC(=O)O)cc1 | Nc1ccc(CS[CH]C(=O)O)cc1 + [H] | 87.0
trimethylsilyl: C[Si](C)(C)CSCc1ccc(N)cc1 | C[Si](C)(C)[CH]SCc1ccc(N)cc1 + [H] | 89.5
tert-butyl: CC(C)(C)CSCc1ccc(N)cc1 | CC(C)(C)[CH]SCc1ccc(N)cc1 + [H] | 93.6
H: CSCc1ccc(N)cc1 | [CH2]SCc1ccc(N)cc1 + [H] | 94.0

bromo: ClCCCBr | [CH2]Cl + [CH2]CBr | 86.9
dimethylphosphino: CP(C)CCCCl | [CH2]CP(C)C + [CH2]Cl | 87.2
chloro: ClCCCCl | [CH2]Cl + [CH2]CCl | 88.8
benzyl: ClCCCCc1ccccc1 | [CH2]Cl + [CH2]CCc1ccccc1 | 88.9
dimethylamino: CN(C)CCCCl | [CH2]CN(C)C + [CH2]Cl | 89.0
carboxymethyl: O=C(O)CCCCCl | [CH2]CCC(=O)O + [CH2]Cl | 89.1
vinyl: C=CCCCCl | [CH2]CC=C + [CH2]Cl | 89.4
carboxy: O=C(O)CCCCl | [CH2]CC(=O)O + [CH2]Cl | 89.5
fluoro: FCCCCl | [CH2]CF + [CH2]Cl | 89.7
cyano: N#CCCCCl | [CH2]CC#N + [CH2]Cl | 90.0
trifluoromethoxy: FC(F)(F)OCCCCl | [CH2]COC(F)(F)F + [CH2]Cl | 90.0
methoxy: COCCCCl | [CH2]COC + [CH2]Cl | 90.1